## Tautomeric equilibria, computed (gas phase, 298.15 K, ±1.5 kJ/mol)

{"tautomer_a": "CC(=O)OCC(N)=S", "tautomer_b": "CC(=O)OC=C(N)S", "delta_h_a_to_b_kj_per_mol": 58, "delta_g_a_to_b_kj_per_mol": 54}
{"tautomer_a": "CC(=O)OCC(N)=S", "tautomer_b": "C=C(O)OC=C(N)S", "delta_h_a_to_b_kj_per_mol": 165, "delta_g_a_to_b_kj_per_mol": 163}
{"tautomer_a": "CC(=O)OCC(N)=S", "tautomer_b": "CC(=O)OCC(=N)S", "delta_h_a_to_b_kj_per_mol": 43, "delta_g_a_to_b_kj_per_mol": 39}
{"tautomer_a": "CC(=O)OCC(N)=S", "tautomer_b": "C=C(O)OCC(=N)S", "delta_h_a_to_b_kj_per_mol": 148, "delta_g_a_to_b_kj_per_mol": 148}
{"tautomer_a": "CCCC(N)=S", "tautomer_b": "CCCC(=N)S", "delta_h_a_to_b_kj_per_mol": 35, "delta_g_a_to_b_kj_per_mol": 35}
{"tautomer_a": "CCCC(N)=S", "tautomer_b": "CCC=C(N)S", "delta_h_a_to_b_kj_per_mol": 58, "delta_g_a_to_b_kj_per_mol": 58}